Calculated positions (Å) and forces (eV/Å, ±0.009), distorted molecules. Atoms in the order of the SMILES, hydrogens last

C=CC1=CCC[C@H]1Oc1ccccc1:

Energy above the relaxed shape: 6.238 eV

| atom | x (Å) | y (Å) | z (Å) | Fx (eV/Å) | Fy (eV/Å) | Fz (eV/Å) |
| --- | --- | --- | --- | --- | --- | --- |
| C1 | 3.119 | 0.903 | 0.022 | 6.759 | 6.138 | -2.182 |
| C2 | 3.043 | 0.173 | 1.041 | -3.054 | -4.776 | 2.416 |
| C3 | 1.810 | -0.690 | 1.021 | 4.218 | -3.626 | 10.502 |
| C4 | 1.621 | -1.625 | 2.262 | -1.940 | 3.308 | -6.910 |
| C5 | 0.275 | -2.261 | 2.024 | 1.883 | -3.810 | -1.095 |
| C6 | -0.109 | -2.002 | 0.499 | -5.553 | 5.183 | 7.900 |
| C7 | 0.639 | -0.790 | 0.323 | -0.304 | 3.155 | -9.768 |
| O8 | -0.080 | 0.500 | 0.385 | 5.400 | -2.999 | 6.926 |
| C9 | -0.834 | 0.952 | -0.438 | -7.632 | 0.531 | -8.303 |
| C10 | -1.508 | 2.165 | -0.261 | 2.684 | -2.541 | 0.225 |
| C11 | -2.362 | 2.596 | -1.165 | -2.586 | 1.864 | -1.795 |
| C12 | -2.761 | 1.832 | -2.272 | -1.649 | 2.169 | 0.309 |
| C13 | -2.301 | 0.563 | -2.516 | -0.849 | 1.155 | -0.719 |
| C14 | -1.368 | 0.197 | -1.609 | 4.350 | -4.991 | 1.531 |
| H15 | 2.446 | 1.036 | -0.727 | -1.958 | 0.130 | -1.772 |
| H16 | 4.127 | 1.627 | -0.069 | -2.730 | -1.875 | -0.025 |
| H17 | 3.768 | -0.071 | 1.823 | -0.292 | 0.554 | -0.423 |
| H18 | 2.214 | -1.871 | 3.073 | 1.381 | -0.062 | 1.267 |
| H19 | 0.394 | -3.413 | 2.114 | -0.377 | 1.664 | 0.259 |
| H20 | -0.406 | -1.947 | 2.743 | -1.498 | 0.519 | 1.097 |
| H21 | -1.315 | -1.742 | 0.558 | 2.975 | -0.592 | -0.574 |
| H22 | -0.026 | -2.828 | 0.024 | 1.303 | -4.880 | -3.907 |
| H23 | 0.987 | -0.726 | -0.861 | -0.692 | -0.302 | 2.155 |
| H24 | -1.173 | 2.720 | 0.511 | 0.641 | 1.960 | 2.568 |
| H25 | -2.813 | 3.605 | -0.959 | 0.298 | -1.165 | -0.632 |
| H26 | -3.569 | 2.334 | -2.770 | -0.163 | -0.365 | -0.895 |
| H27 | -2.682 | -0.029 | -3.379 | 0.620 | 0.346 | 1.032 |
| H28 | -0.892 | -0.957 | -1.816 | -1.237 | 3.309 | 0.814 |

C#CCC(=O)O[C@H](C=C)c1cccs1:

Energy above the relaxed shape: 5.090 eV

| atom | x (Å) | y (Å) | z (Å) | Fx (eV/Å) | Fy (eV/Å) | Fz (eV/Å) |
| --- | --- | --- | --- | --- | --- | --- |
| C1 | 1.523 | -1.959 | 3.664 | -6.616 | -4.106 | -16.568 |
| C2 | 1.273 | -2.268 | 2.448 | 0.712 | 0.997 | 5.420 |
| C3 | 0.862 | -2.659 | 1.112 | -5.405 | 5.771 | 0.254 |
| C4 | 0.916 | -1.380 | 0.055 | 1.476 | -5.538 | 3.937 |
| O5 | 1.399 | -1.545 | -0.988 | 1.066 | 0.129 | -4.121 |
| O6 | 0.521 | -0.370 | 0.662 | -1.721 | 5.530 | 0.032 |
| C7 | 0.520 | 0.894 | -0.260 | -0.174 | -2.876 | -1.963 |
| C8 | 0.626 | 2.112 | 0.578 | -0.940 | -3.058 | -9.296 |
| C9 | 0.652 | 2.161 | 1.770 | 0.784 | -2.325 | 15.001 |
| C10 | -0.674 | 0.731 | -1.290 | 0.592 | 2.208 | 4.211 |
| C11 | -0.807 | 0.256 | -2.527 | 4.176 | -0.562 | 0.059 |
| C12 | -2.050 | 0.473 | -3.029 | 1.916 | -2.691 | -4.938 |
| C13 | -2.942 | 0.968 | -2.305 | -5.231 | 4.691 | 5.898 |
| S14 | -2.117 | 1.509 | -0.715 | -1.418 | -1.208 | -1.831 |
| H15 | 1.938 | -1.777 | 4.417 | 5.699 | 2.725 | 10.987 |
| H16 | 1.317 | -3.432 | 0.727 | 2.544 | -3.883 | -1.969 |
| H17 | -0.315 | -2.803 | 0.987 | 2.231 | -0.227 | 0.928 |
| H18 | 1.381 | 0.730 | -0.935 | 0.035 | 0.294 | 0.755 |
| H19 | 0.627 | 2.958 | 0.044 | 0.098 | 3.077 | -2.219 |
| H20 | 0.763 | 3.051 | 2.428 | -0.198 | -0.520 | -1.055 |
| H21 | 0.663 | 1.126 | 2.514 | -0.157 | 2.908 | -2.436 |
| H22 | 0.085 | -0.094 | -3.070 | -0.807 | -0.153 | 0.180 |
| H23 | -2.236 | 0.213 | -4.021 | -0.485 | -0.536 | -1.557 |
| H24 | -4.015 | 1.291 | -2.504 | 1.821 | -0.646 | 0.291 |